Calculated reaction enthalpies from bond strengths (gas phase, 298.15 K, bond dissociation enthalpies in kcal/mol, ±0.5 kcal/mol)

COCOCB(O)O + CCl → C + COC(Cl)OCB(O)O: ΔH -8.7 kcal/mol
  broken: H-C in COCOCB(O)O 97.4, C-Cl in CCl 83.6
  formed: H-C in C 104.7, C-Cl in COC(Cl)OCB(O)O 85.0

COCOCC(C)(C)C + N → CC(C)(C)CN + COCO: ΔH 2.7 kcal/mol
  broken: C-O in COCOCC(C)(C)C 86.6, N-H in N 107.2
  formed: C-N in CC(C)(C)CN 86.1, O-H in COCO 105.0

COCOCC(F)F + N → NCC(F)F + COCO: ΔH -1.1 kcal/mol
  broken: C-O in COCOCC(F)F 85.3, N-H in N 107.2
  formed: C-N in NCC(F)F 88.6, O-H in COCO 105.0

COCOCCCO + Cl → OCCCCl + COCO: ΔH -0.6 kcal/mol
  broken: C-O in COCOCCCO 87.2, Cl-H in Cl 103.0
  formed: C-Cl in OCCCCl 85.8, O-H in COCO 105.0